Bond lengths and angles of O=[N+]([O-])/C=C\OC(F)(F)F, computed (isolated molecules, atoms numbered as in the SMILES, hydrogens last)

bond	length (Å)
O1=N2	1.226
N2-O3	1.221
N2-C4	1.443
C4=C5	1.332
C5-O6	1.357
O6-C7	1.363
C7-F8	1.330
C7-F9	1.330
C7-F10	1.309

angle	value (degrees)
O1-N2-O3	125.6
O1-N2-C4	115.4
O3-N2-C4	119.1
N2-C4-C5	125.5
C4-C5-O6	124.6
C5-O6-C7	114.8
O6-C7-F8	111.6
O6-C7-F9	111.5
O6-C7-F10	107.6
F8-C7-F9	107.4
F8-C7-F10	109.4
F9-C7-F10	109.4